# Enthalpies of isomers of C5H7NOS (computed, gas phase, 298.15 K, machine-learned potential, ±1.5 kJ/mol)

isomer: enthalpy above the lowest of these (kJ/mol)
- CC#C/C(CS)=N\O: 260.2
- COCC(=S)CC#N: 97.5
- N#CC(=S)CCCO: 66.9
- NC(=O)C=C=CCS: 58.1
- N#CCC(=S)CCO: 50.2
- COC(=S)CCC#N: 21.7
- CSC/C(O)=C\C#N: 12.7
- CSCC(=O)CC#N: 0.0